Geometry and vibrations, calculated (isolated molecules, Å, at the energy minimum):

C=C(C)/C(C)=C\CC#N, C8H11N:

Frequencies (harmonic, cm-1): 47, 63, 104, 171, 202, 215, 253, 287, 315, 368, 397, 440, 539, 586, 607, 713, 754, 845, 908, 938, 943, 970, 1014, 1032, 1066, 1075, 1104, 1168, 1256, 1291, 1330, 1392, 1414, 1419, 1454, 1469, 1485, 1490, 1502, 1508, 1684, 1707, 2294, 3034, 3036, 3061, 3096, 3101, 3117, 3130, 3131, 3142, 3162, 3234
Zero-point energy: 105.9 kcal/mol
Entropy at 298.15 K (vibrations below 60 cm^-1 counted as 60): 414.8 J/(mol K)
Rotational constants (GHz): 2.705, 0.994, 0.837

20
C8H11N
C -0.197 0.272 0.648
C -2.100 0.004 -1.019
H -2.397 -0.568 -1.895
C 2.046 0.664 -0.464
H -1.940 1.151 1.551
H -1.536 -0.445 2.165
N 3.878 -1.150 0.013
H 1.400 1.261 1.555
H 0.769 -1.919 -0.601
H -2.879 -0.101 -0.263
H 2.546 1.624 -0.598
H 1.551 0.405 -1.399
C 1.054 0.750 0.664
C -0.774 -0.474 -0.497
C 3.079 -0.343 -0.205
H -0.572 0.958 2.648
H -2.054 1.060 -1.289
C -1.110 0.498 1.822
C -0.163 -1.549 -1.007
H -0.602 -2.097 -1.830

N#Cc1nonc1O[C@H]1CCCCCSC1, C10H13N3O2S:

Frequencies (harmonic, cm-1): 33, 49, 57, 93, 118, 171, 188, 192, 209, 244, 265, 302, 325, 340, 375, 397, 465, 489, 505, 520, 561, 607, 630, 686, 727, 744, 746, 791, 813, 847, 854, 897, 912, 953, 957, 963, 974, 1041, 1052, 1062, 1110, 1117, 1136, 1154, 1197, 1223, 1269, 1270, 1279, 1290, 1321, 1322, 1350, 1378, 1392, 1405, 1407, 1414, 1436, 1468, 1472, 1487, 1493, 1498, 1513, 1548, 1619, 2304, 3021, 3030, 3040, 3050, 3059, 3069, 3071, 3074, 3075, 3085, 3102, 3114, 3124
Zero-point energy: 144.3 kcal/mol
Entropy at 298.15 K (vibrations below 60 cm^-1 counted as 60): 507.7 J/(mol K)
Rotational constants (GHz): 0.978, 0.252, 0.214

29
C10H13N3O2S
O 0.083 0.782 4.140
C -0.666 -0.183 0.237
S -1.584 0.242 -2.403
H -1.353 -1.742 -1.069
C -1.105 -0.949 3.851
C 1.147 1.650 -1.470
C -0.757 -0.401 2.579
H 0.874 1.820 -3.571
C -1.580 -0.695 -0.863
O -1.136 -0.903 1.422
H 2.080 0.632 -3.127
H 2.673 0.434 -0.567
N -2.531 -3.049 4.306
H -0.845 0.878 0.418
N -0.580 -0.205 4.786
H 0.156 2.036 -1.226
H 0.931 -1.245 -0.731
C 0.823 -0.463 0.020
C 1.658 0.768 -0.335
C 1.094 1.023 -2.858
C 0.067 -0.092 -3.077
H 0.399 -1.048 -2.677
C -1.889 -2.103 4.127
N -0.023 0.661 2.766
H -0.081 -0.238 -4.146
H 1.225 -0.879 0.943
H 1.731 1.385 0.563
H 1.801 2.522 -1.526
H -2.611 -0.639 -0.515

CC(C)/C=C(/[SiH3])C1CC1, C8H16Si:

Frequencies (harmonic, cm-1): 43, 62, 95, 131, 138, 164, 214, 228, 256, 285, 356, 396, 413, 447, 543, 645, 692, 723, 798, 820, 850, 893, 915, 933, 939, 945, 957, 974, 975, 977, 1033, 1056, 1082, 1130, 1131, 1134, 1195, 1205, 1208, 1230, 1321, 1355, 1357, 1399, 1411, 1420, 1471, 1493, 1496, 1508, 1512, 1515, 1664, 2234, 2239, 2247, 3026, 3029, 3071, 3098, 3099, 3109, 3112, 3116, 3137, 3141, 3147, 3228, 3241
Zero-point energy: 135.0 kcal/mol
Entropy at 298.15 K (vibrations below 60 cm^-1 counted as 60): 445.1 J/(mol K)
Rotational constants (GHz): 1.669, 0.906, 0.684

25
C8H16Si
C -0.342 2.740 0.741
C 0.145 1.572 -0.115
H 0.427 3.034 1.458
H -1.238 2.473 1.300
H 0.163 -0.737 -2.087
H -0.758 -2.712 2.593
C -0.809 -1.111 -1.804
C 1.390 1.975 -0.904
H 1.184 -3.226 1.313
C 0.450 0.395 0.764
H 1.188 2.848 -1.524
Si 0.433 -2.120 1.945
H -1.716 -3.101 -1.388
H -2.121 -1.071 -0.038
C -0.076 -0.841 0.694
C -0.867 -2.472 -1.169
H 1.288 -1.489 2.971
C -1.092 -1.237 -0.333
H 0.069 -2.994 -1.037
H -0.645 1.297 -0.815
H 1.730 1.165 -1.549
H -1.619 -0.819 -2.457
H -0.569 3.605 0.119
H 2.206 2.227 -0.224
H 1.180 0.600 1.546

C#CCCSC[C@H]1CO1, C7H10OS:

Frequencies (harmonic, cm-1): 44, 66, 77, 134, 155, 200, 244, 327, 339, 372, 451, 465, 642, 652, 732, 746, 776, 800, 860, 909, 957, 958, 1013, 1051, 1100, 1101, 1160, 1171, 1190, 1238, 1251, 1276, 1288, 1319, 1360, 1433, 1463, 1470, 1484, 1532, 2174, 3053, 3054, 3072, 3100, 3107, 3114, 3132, 3144, 3210, 3466
Zero-point energy: 96.4 kcal/mol
Entropy at 298.15 K (vibrations below 60 cm^-1 counted as 60): 422.5 J/(mol K)
Rotational constants (GHz): 1.881, 0.877, 0.646

19
C7H10OS
H 0.704 -1.092 0.768
H 2.591 2.312 -1.416
H -1.228 -0.445 4.753
H -0.771 0.681 -1.645
O 1.342 1.125 -0.171
C -1.327 -0.460 2.489
C -1.272 -0.458 3.693
C -0.286 -1.442 0.483
H -1.190 0.505 0.644
C -1.358 -0.501 1.028
C 1.340 0.493 -1.456
H 0.787 2.622 -1.575
C 1.583 1.930 -1.329
C 0.013 -0.025 -1.918
H 0.011 -0.129 -3.004
H -0.421 -2.441 0.896
H 2.188 -0.161 -1.624
H -2.340 -0.829 0.688
S -0.367 -1.683 -1.305

C[S@](=O)[C@H](N)C(=O)NCOC(F)(F)F, C5H9F3N2O3S:

Frequencies (harmonic, cm-1): 16, 31, 37, 66, 95, 118, 152, 204, 211, 238, 252, 265, 295, 314, 353, 362, 400, 439, 453, 536, 577, 623, 625, 699, 709, 710, 761, 793, 865, 900, 918, 953, 976, 1047, 1064, 1109, 1142, 1163, 1187, 1204, 1235, 1256, 1279, 1324, 1326, 1333, 1399, 1461, 1464, 1470, 1516, 1605, 1658, 1770, 3042, 3047, 3098, 3154, 3167, 3172, 3454, 3495, 3618
Zero-point energy: 103.2 kcal/mol
Entropy at 298.15 K (vibrations below 60 cm^-1 counted as 60): 516.1 J/(mol K)
Rotational constants (GHz): 1.255, 0.269, 0.245

23
C5H9F3N2O3S
N 0.095 1.600 -2.319
H 0.606 1.553 -3.186
F -3.361 -2.591 1.662
O -1.410 -0.418 -1.373
F -3.128 -1.240 3.325
C -0.799 -1.966 0.835
H 3.162 2.058 -1.206
O 1.998 0.868 0.996
C 0.670 0.758 -1.314
F -1.885 -2.994 3.164
O -1.589 -1.251 1.813
H -0.234 -2.742 1.344
N 0.085 -1.045 0.226
H 2.888 3.415 -0.081
C -2.473 -2.006 2.474
H 1.585 0.245 -1.621
H -0.859 1.297 -2.487
H -1.462 -2.383 0.083
C -0.337 -0.286 -0.820
S 1.213 1.792 0.119
H 1.911 3.307 -1.573
C 2.421 2.743 -0.797
H 0.901 -0.716 0.735

NCc1cc2c(c(NCC(=O)O)c1B(O)O)[C@H](O)CC2, C12H17BN2O5:

Frequencies (harmonic, cm-1): 27, 38, 58, 60, 83, 89, 109, 135, 155, 168, 186, 223, 232, 270, 284, 300, 316, 328, 347, 378, 399, 410, 438, 483, 491, 513, 538, 555, 606, 615, 640, 653, 667, 683, 701, 704, 743, 790, 800, 821, 851, 868, 888, 893, 934, 959, 980, 987, 998, 1027, 1045, 1060, 1073, 1086, 1108, 1147, 1163, 1169, 1177, 1182, 1203, 1235, 1240, 1267, 1272, 1287, 1295, 1306, 1322, 1339, 1350, 1361, 1388, 1414, 1421, 1439, 1441, 1462, 1468, 1480, 1483, 1500, 1526, 1545, 1611, 1648, 1657, 1821, 3028, 3038, 3063, 3069, 3082, 3093, 3121, 3127, 3133, 3165, 3452, 3496, 3544, 3584, 3770, 3772, 3816
Zero-point energy: 189.8 kcal/mol
Entropy at 298.15 K (vibrations below 60 cm^-1 counted as 60): 587.8 J/(mol K)
Rotational constants (GHz): 0.383, 0.316, 0.219

37
C12H17BN2O5
O -1.136 -0.857 2.975
H -1.239 -3.059 3.567
H 1.041 2.428 2.909
C -0.107 1.192 0.539
H 0.663 -2.815 -2.284
H 2.794 -0.201 -2.899
H 2.765 1.286 -1.257
C -1.591 -1.738 2.295
H 2.966 -2.595 -2.900
H -1.041 1.505 2.469
H 2.883 -2.128 -1.340
C 0.580 2.906 2.045
H 1.317 -0.944 -3.506
O -2.233 -1.575 -2.146
O -1.757 2.855 1.170
C -2.223 -1.569 0.930
H -1.830 -2.341 0.273
N -2.047 -0.254 0.347
H 0.283 3.911 2.337
O -0.297 -2.792 -2.470
C 1.946 -0.830 -2.622
C 1.183 -0.145 -1.514
C 1.560 2.866 0.858
H -1.531 3.207 0.305
O -1.624 -3.025 2.682
H -3.288 -1.782 1.036
C -0.647 2.075 1.631
C 1.790 0.958 -0.915
H 2.599 2.819 1.179
H -2.423 0.463 0.954
C -0.103 -0.585 -1.121
H 1.464 3.748 0.220
C -0.734 0.102 -0.066
C 1.132 1.635 0.102
H -2.583 -0.838 -1.634
B -0.890 -1.702 -1.941
N 2.359 -2.181 -2.205